# Enthalpies of isomers (computed, isolated molecules, 298.15 K)

## C13H18F3N2OP (±1.3 kJ/mol)

isomer: enthalpy above the lowest of these (kJ/mol)
- C=C[C@@H]([P@](C)c1ccnnc1OC(F)(F)F)C(C)(C)C: 0
- C=C[C@@H]([P@@](C)c1ccnnc1OC(F)(F)F)C(C)(C)C: 7

## C8H7F3O3 (±1 kJ/mol)

- O/C(=C\OC(F)(F)F)Cc1ccco1: 0
- O/C(=C/OC(F)(F)F)Cc1ccco1: 9

## C9H16O3S (±1 kJ/mol)

- CC(C)CC(=O)/C=C\CS(C)(=O)=O: 0
- CC(C)CC(=O)/C=C/CS(C)(=O)=O: 1

## C7H7NO3 (±0.9 kJ/mol)

- C=C/C=C(/C=O)C(=O)C(N)=O: 2
- C=C/C=C(\C=O)C(=O)C(N)=O: 0

## C6H13NO3S (±0.9 kJ/mol)

- CS(=O)(=O)[C@@H]1C[C@H](CN)CO1: 2
- CS(=O)(=O)[C@@H]1C[C@@H](CN)CO1: 0

## C4H9N2O4P (±2 kJ/mol)

- CP(C)N[C@@H](C(=O)O)[N+](=O)[O-]: 0
- CP(C)[C@@H](N[N+](=O)[O-])C(=O)O: 68

## C7H5NO3 (±2 kJ/mol)

- O=Cc1cc(C(=O)O)ccn1: 8
- O=Cc1ccc(C(=O)O)nc1: 5
- O=Cc1cccnc1C(=O)O: 14
- O=Cc1ncccc1C(=O)O: 23
- C#Cc1coc(OC(C)=O)n1: 231
- O=Cc1cccc(C(=O)O)n1: 0
- O=Cc1ccc(C(=O)O)cn1: 6
- O=Cc1ccnc(C(=O)O)c1: 6

## C7H12O3Si (±0.9 kJ/mol)

- C=C(CO/C=C\[SiH3])CC(=O)O: 5
- C=C(CO/C=C/[SiH3])CC(=O)O: 0